Proton affinities of CC(=O)OCN(C)N=O, computed (isolated molecules, 298.15 K, machine-learned potential, ±0.5 kcal/mol)

ion formed,atom,proton affinity (kcal/mol)
CC(=[OH+])OCN(C)N=O,O,201.5